Bonds broken and formed, calculated (gas phase, 298.15 K, bond dissociation enthalpies in kJ/mol, ±2 kJ/mol)

OCCc1onnc1F + CCl → CC(O)Cc1onnc1F + Cl: ΔH -50.0 kJ/mol
  broken: C-H in OCCc1onnc1F 401.0, C-Cl in CCl 349.7
  formed: C-C in CC(O)Cc1onnc1F 369.6, H-Cl in Cl 431.1